Computed enthalpies of isomers (isolated molecules, 298.15 K):

C17H16S (±0.3 kcal/mol)

| isomer | enthalpy above the lowest of these (kcal/mol) |
| --- | --- |
| c1ccc(C[C@H]2C=C[C@@H](c3cccs3)C=C2)cc1 | 0.0 |
| c1ccc(C[C@H]2C=C[C@H](c3cccs3)C=C2)cc1 | 1.3 |

C5H2N4O2 (±0.5 kcal/mol)

| isomer | enthalpy above the lowest of these (kcal/mol) |
| --- | --- |
| N#Cc1nccc([N+](=O)[O-])n1 | 0.0 |
| N#Cc1cnc([N+](=O)[O-])nc1 | 0.1 |
| N#Cc1ncc([N+](=O)[O-])cn1 | 0.3 |
| N#Cc1ccnc([N+](=O)[O-])n1 | 1.6 |
| N#Cc1cnc([N+](=O)[O-])cn1 | 3.1 |

C12H11NO2 (±0.7 kcal/mol)

| isomer | enthalpy above the lowest of these (kcal/mol) |
| --- | --- |
| CC(=O)Nc1ccc(-c2ccccc2)o1 | 0.0 |
| CC(=O)Nc1occc1-c1ccccc1 | 2.7 |
| COC(=O)c1cccc(C2CC2)c1C#N | 21.6 |
| C#Cc1cccc(NC(C)=O)c1C(C)=O | 26.3 |
| c1ccc(Oc2cc(C3CC3)no2)cc1 | 62.4 |
| c1ccc(Oc2cc(C3CC3)on2)cc1 | 62.8 |

C15H14O2S (±0.8 kcal/mol)

| isomer | enthalpy above the lowest of these (kcal/mol) |
| --- | --- |
| O=C(Oc1scc2c1CCCC2)c1ccccc1 | 0.0 |
| COC(=O)c1cccc(-c2ccccc2)c1SC | 2.2 |
| O=C(/C=C/Cc1ccccc1)OCc1cccs1 | 15.8 |
| C[S@@](=O)c1cccc(/C=C\Oc2ccccc2)c1 | 40.6 |

C13H13ClO2 (±0.3 kcal/mol)

| isomer | enthalpy above the lowest of these (kcal/mol) |
| --- | --- |
| CC(=O)C[C@@H](C=O)/C=C/c1ccc(Cl)cc1 | 0.0 |
| CC(=O)C[C@@H](C=O)/C=C\c1ccc(Cl)cc1 | 2.0 |

C11H13NO3 (±0.2 kcal/mol)

| isomer | enthalpy above the lowest of these (kcal/mol) |
| --- | --- |
| CC(C)[C@@H]1O[C@@H]1c1ccc([N+](=O)[O-])cc1 | 0.0 |
| CC(C)[C@@H]1O[C@H]1c1ccc([N+](=O)[O-])cc1 | 0.1 |

C7H9F3O3 (±0.6 kcal/mol)

| isomer | enthalpy above the lowest of these (kcal/mol) |
| --- | --- |
| O=C(O)C[C@@H]1CC[C@H]1OC(F)(F)F | 0.0 |
| COC(=O)[C@@H]1CC[C@H]1OC(F)(F)F | 10.9 |

C7H12O3 (±0.2 kcal/mol)

| isomer | enthalpy above the lowest of these (kcal/mol) |
| --- | --- |
| O=C(O)[C@@H]1CCCC[C@H]1O | 0.0 |
| O=C(O)[C@@H]1CCCC[C@@H]1O | 0.3 |